**Effects of one substituent (calculated, isolated molecules, 298.15 K, from a machine-learned potential, ±0.5 kcal/mol)**

Bond dissociation enthalpy:

{"substituent": "methylsulfonyl", "molecule": "CS(=O)(=O)CNCC#N", "product": "CS(=O)(=O)[CH]NCC#N + [H]", "bond_dissociation_enthalpy_kcal_per_mol": 91.8}
{"substituent": "benzyl", "molecule": "N#CCNCCc1ccccc1", "product": "N#CCN[CH]Cc1ccccc1 + [H]", "bond_dissociation_enthalpy_kcal_per_mol": 93.1}
{"substituent": "trifluoromethyl", "molecule": "N#CCNCC(F)(F)F", "product": "N#CCN[CH]C(F)(F)F + [H]", "bond_dissociation_enthalpy_kcal_per_mol": 93.8}
{"substituent": "dimethylamino", "molecule": "CN(C)CNCC#N", "product": "CN(C)[CH]NCC#N + [H]", "bond_dissociation_enthalpy_kcal_per_mol": 92.3}
{"substituent": "mercapto", "molecule": "N#CCNCS", "product": "N#CCN[CH]S + [H]", "bond_dissociation_enthalpy_kcal_per_mol": 91.8}

Deprotonation enthalpy:

{"substituent": "ethynyl", "molecule": "C#CC(O)C(=O)Cc1ccc(F)cc1", "product": "C#CC(O)C(=O)[CH-]c1ccc(F)cc1", "deprotonation_enthalpy_kcal_per_mol": 335.3}
{"substituent": "acetoxy", "molecule": "CC(=O)OC(O)C(=O)Cc1ccc(F)cc1", "product": "CC(=O)OC(O)C(=O)[CH-]c1ccc(F)cc1", "deprotonation_enthalpy_kcal_per_mol": 332.1}
{"substituent": "cyclopropyl", "molecule": "O=C(Cc1ccc(F)cc1)C(O)C1CC1", "product": "O=C([CH-]c1ccc(F)cc1)C(O)C1CC1", "deprotonation_enthalpy_kcal_per_mol": 338.7}
{"substituent": "2-oxopropyl", "molecule": "CC(=O)CC(O)C(=O)Cc1ccc(F)cc1", "product": "CC(=O)CC(O)C(=O)[CH-]c1ccc(F)cc1", "deprotonation_enthalpy_kcal_per_mol": 335.2}
{"substituent": "H", "molecule": "O=C(CO)Cc1ccc(F)cc1", "product": "O=C([CH-]c1ccc(F)cc1)CO", "deprotonation_enthalpy_kcal_per_mol": 339.4}